A distorted molecule, computed positions (Å) and forces (kJ/mol/Å, ±0.9). Atoms in the order of the SMILES, hydrogens last

O=[N+]([O-])[C@H]1CCC=C1[SiH3]

Energy above the relaxed shape: 565.5 kJ/mol

atom  x (Å)   y (Å)   z (Å)   Fx (kJ/mol/Å)  Fy (kJ/mol/Å)  Fz (kJ/mol/Å)
O1    -0.998  2.420   -0.483  -1704.0        1105.2         478.9
N2    -0.232  1.738   -0.731  1315.1         -636.6         -340.8
O3    0.893   2.230   -0.831  351.7          -185.2         -85.9
C4    -0.479  0.348   -0.898  226.4          -68.9          151.3
C5    0.613   -0.254  -1.730  -340.2         -759.4         615.2
C6    1.654   -0.991  -0.566  -98.9          308.7          -82.0
C7    0.771   -0.701  0.662   1391.5         -1166.1        284.3
C8    -0.312  -0.266  0.617   -1101.6        637.6          -414.5
Si9   -1.494  -0.004  1.882   -281.4         302.7          71.2
H10   -1.450  0.283   -1.261  -159.4         -30.4          -65.1
H11   0.022   -1.149  -2.068  109.6          59.3           -78.9
H12   1.178   0.187   -2.355  304.2          350.8          -443.5
H13   2.117   -2.000  -0.811  -109.3         121.8          60.9
H14   2.436   -0.216  -0.461  25.3           -68.0          -25.7
H15   1.036   -1.569  1.625   -31.9          300.5          -213.4
H16   -1.292  -0.723  3.030   79.7           -136.3         183.8
H17   -1.654  1.497   2.341   39.0           -125.4         -57.9
H18   -2.850  -0.369  1.464   -15.8          -10.5          -37.5